Conformers of NC(=O)C/C(S)=N/O (calculated, gas phase, atoms numbered as in the SMILES, hydrogens last, ±0.004 eV)

conformer	shape	relative energy (eV)
1	H9-N1-C2-O3 -10°; N1-C2-C4-C5 -78°; C2-C4-C5-S6 -63°; C4-C5-S6-H13 4°; C5-N7-O8-H14 -177°	0.000
2	H9-N1-C2-O3 -177°; N1-C2-C4-C5 -45°; C2-C4-C5-S6 -82°; C4-C5-S6-H13 176°; C5-N7-O8-H14 -176°	0.004
3	H9-N1-C2-O3 -170°; N1-C2-C4-C5 -135°; C2-C4-C5-S6 69°; C4-C5-S6-H13 -176°; C5-N7-O8-H14 -177°	0.113
4	H9-N1-C2-O3 -7°; N1-C2-C4-C5 152°; C2-C4-C5-S6 -71°; C4-C5-S6-H13 178°; C5-N7-O8-H14 178°	0.114